# Deprotonation enthalpies (calculated, isolated molecules, 298.15 K, ±0.02 eV)

## O=C(O)COC(F)(F)F

| ion formed | atom | deprotonation enthalpy (eV) |
| --- | --- | --- |
| O=C([O-])COC(F)(F)F | O | 14.386 |
| O=C(O)[CH-]OC(F)(F)F | C | 15.417 |

## C=CCC(=O)OC(C)=O

| ion formed | atom | deprotonation enthalpy (eV) |
| --- | --- | --- |
| C=C[CH-]C(=O)OC(C)=O | C | 14.791 |
| C=CCC(=O)OC([CH2-])=O | C | 15.277 |

## CC(=O)OC(=O)CCN

| ion formed | atom | deprotonation enthalpy (eV) |
| --- | --- | --- |
| CC(=O)OC(=O)[CH-]CN | C | 15.256 |
| [CH2-]C(=O)OC(=O)CCN | C | 15.334 |
| CC(=O)OC(=O)CC[NH-] | N | 16.450 |

## CC(=O)OC(=O)CCl

| ion formed | atom | deprotonation enthalpy (eV) |
| --- | --- | --- |
| CC(=O)OC(=O)[CH-]Cl | C | 14.924 |
| [CH2-]C(=O)OC(=O)CCl | C | 15.086 |

## CC(=O)OC(=O)CN

| ion formed | atom | deprotonation enthalpy (eV) |
| --- | --- | --- |
| [CH2-]C(=O)OC(=O)CN | C | 15.245 |
| CC(=O)OC(=O)[CH-]N | C | 15.290 |

## CC(=O)OC(=O)CS

| ion formed | atom | deprotonation enthalpy (eV) |
| --- | --- | --- |
| CC(=O)OC(=O)C[S-] | S | 14.547 |
| CC(=O)OC(=O)[CH-]S | C | 14.885 |
| [CH2-]C(=O)OC(=O)CS | C | 15.098 |

## CCC(=O)OC(C)=O

| ion formed | atom | deprotonation enthalpy (eV) |
| --- | --- | --- |
| [CH2-]C(=O)OC(=O)CC | C | 15.347 |
| C[CH-]C(=O)OC(C)=O | C | 15.352 |

## CCCC(=O)OC(C)=O

| ion formed | atom | deprotonation enthalpy (eV) |
| --- | --- | --- |
| CC[CH-]C(=O)OC(C)=O | C | 15.306 |
| [CH2-]C(=O)OC(=O)CCC | C | 15.331 |

## C#CCC(=O)OC(C)C

| ion formed | atom | deprotonation enthalpy (eV) |
| --- | --- | --- |
| C#C[CH-]C(=O)OC(C)C | C | 15.283 |
| [C-]#CCC(=O)OC(C)C | C | 16.259 |

## C=CCC(=O)OC(C)C

| ion formed | atom | deprotonation enthalpy (eV) |
| --- | --- | --- |
| C=C[CH-]C(=O)OC(C)C | C | 15.412 |

## CC(C)OC(=O)CC=O

| ion formed | atom | deprotonation enthalpy (eV) |
| --- | --- | --- |
| CC(C)OC(=O)[CH-]C=O | C | 14.687 |

## CC(C)OC(=O)CCO

| ion formed | atom | deprotonation enthalpy (eV) |
| --- | --- | --- |
| CC(C)OC(=O)[CH-]CO | C | 15.807 |
| CC(C)OC(=O)CC[O-] | O | 16.155 |